Heats of reaction (computed, gas phase, 298.15 K, ±0.8 kcal/mol)

| reaction | type | heat of reaction (kcal/mol) | ΔG (kcal/mol) |
| --- | --- | --- | --- |
| COC(=O)CCCCCOC(C)=O + water (O) → CC(=O)OCCCCCC(=O)O + methanol (CO) | hydrolysis of the C(=O)-O bond | 4.4 | 4.0 |
| COC(=O)CCCCCOC(C)=O + methane (C) → ethane (CC) + COC(=O)CCCCCOC=O | exchange of groups with methane | 10.0 | 9.2 |